# Computed enthalpies of homolysis (isolated molecules, 298.15 K, some bonds left out, ±0.02 eV)

## O=C(CO)N=CBr

bond: radicals formed | enthalpy of homolysis (eV)
- C-C: O=[C]N=CBr + [CH2]O | 3.116
- C-O: [CH2]C(=O)N=CBr + hydroxyl radical ([OH]) | 3.908
- C-N: O=[C]CO + [N]=CBr | 3.438
- C-Br: [CH]=NC(=O)CO + bromine atom ([Br]) | 3.110
- C-H: O=C([CH]O)N=CBr + hydrogen atom ([H]) | 3.566
- O-H: [O]CC(=O)N=CBr + hydrogen atom ([H]) | 4.714
- C-H: O=C(CO)N=[C]Br + hydrogen atom ([H]) | 4.290

## O=C(CO)N=CCCl

- C-C: O=[C]N=CCCl + [CH2]O | 2.980
- C-O: [CH2]C(=O)N=CCCl + hydroxyl radical ([OH]) | 3.892
- C-N: O=[C]CO + [N]=CCCl | 3.424
- C-C: [CH]=NC(=O)CO + [CH2]Cl | 3.846
- C-Cl: [CH2]C=NC(=O)CO + chlorine atom ([Cl]) | 3.044
- C-H: O=C([CH]O)N=CCCl + hydrogen atom ([H]) | 3.499
- O-H: [O]CC(=O)N=CCCl + hydrogen atom ([H]) | 4.735
- C-H: O=C(CO)N=[C]CCl + hydrogen atom ([H]) | 4.351
- C-H: O=C(CO)N=C[CH]Cl + hydrogen atom ([H]) | 3.799

## O=C(CO)N=Cc1ccc([N+](=O)[O-])cc1

- C-C: O=[C]N=Cc1ccc([N+](=O)[O-])cc1 + [CH2]O | 2.720
- C-O: [CH2]C(=O)N=Cc1ccc([N+](=O)[O-])cc1 + hydroxyl radical ([OH]) | 3.889
- C-N: O=[C]CO + [N]=Cc1ccc([N+](=O)[O-])cc1 | 3.498
- C-C: [CH]=NC(=O)CO + O=[N+]([O-])c1cc[c]cc1 | 4.682
- C-H: O=C([CH]O)N=Cc1ccc([N+](=O)[O-])cc1 + hydrogen atom ([H]) | 3.470
- O-H: [O]CC(=O)N=Cc1ccc([N+](=O)[O-])cc1 + hydrogen atom ([H]) | 4.746
- C-H: O=C(CO)N=[C]c1ccc([N+](=O)[O-])cc1 + hydrogen atom ([H]) | 4.356
- C-H: O=C(CO)N=Cc1[c]cc([N+](=O)[O-])cc1 + hydrogen atom ([H]) | 4.952
- C-H: O=C(CO)N=Cc1c[c]c([N+](=O)[O-])cc1 + hydrogen atom ([H]) | 5.021

## O=C(COC(F)(F)F)N=CB(O)O

- C-C: O=[C]N=CB(O)O + [CH2]OC(F)(F)F | 2.708
- C-O: [CH2]C(=O)N=CB(O)O + [O]C(F)(F)F | 3.868
- C-O: [O]CC(=O)N=CB(O)O + F[C](F)F | 4.489
- C-F: O=C(CO[C](F)F)N=CB(O)O + fluorine atom ([F]) | 5.550
- C-N: O=[C]COC(F)(F)F + [N]=CB(O)O | 3.183
- C-B: [CH]=NC(=O)COC(F)(F)F + O[B]O | 4.534
- B-O: O=C(COC(F)(F)F)N=C[B]O + hydroxyl radical ([OH]) | 6.550
- C-H: O=C([CH]OC(F)(F)F)N=CB(O)O + hydrogen atom ([H]) | 3.929
- C-H: O=C(COC(F)(F)F)N=[C]B(O)O + hydrogen atom ([H]) | 4.095
- O-H: [O]B(O)C=NC(=O)COC(F)(F)F + hydrogen atom ([H]) | 5.094

## O=C(COC(F)(F)F)N=CCc1ccccc1

- C-C: O=[C]N=CCc1ccccc1 + [CH2]OC(F)(F)F | 3.040
- C-O: [CH2]C(=O)N=CCc1ccccc1 + [O]C(F)(F)F | 3.929
- C-O: [O]CC(=O)N=CCc1ccccc1 + F[C](F)F | 4.520
- C-F: O=C(CO[C](F)F)N=CCc1ccccc1 + fluorine atom ([F]) | 5.549
- C-N: O=[C]COC(F)(F)F + [N]=CCc1ccccc1 | 3.408
- C-C: [CH]=NC(=O)COC(F)(F)F + benzyl radical ([CH2]c1ccccc1) | 3.560
- C-C: [CH2]C=NC(=O)COC(F)(F)F + phenyl radical ([c]1ccccc1) | 4.009
- C-H: O=C([CH]OC(F)(F)F)N=CCc1ccccc1 + hydrogen atom ([H]) | 3.975
- C-H: O=C(COC(F)(F)F)N=[C]Cc1ccccc1 + hydrogen atom ([H]) | 4.317
- C-H: O=C(COC(F)(F)F)N=C[CH]c1ccccc1 + hydrogen atom ([H]) | 3.471
- C-H: O=C(COC(F)(F)F)N=CCc1[c]cccc1 + hydrogen atom ([H]) | 4.890
- C-H: O=C(COC(F)(F)F)N=CCc1c[c]ccc1 + hydrogen atom ([H]) | 4.888
- C-H: O=C(COC(F)(F)F)N=CCc1cc[c]cc1 + hydrogen atom ([H]) | 4.901

## O=C(COc1ccccc1)N=CF

- C-C: O=[C]N=CF + [CH2]Oc1ccccc1 | 3.566
- C-O: [CH2]C(=O)N=CF + phenoxy radical ([O]c1ccccc1) | 2.590
- C-O: [O]CC(=O)N=CF + phenyl radical ([c]1ccccc1) | 4.451
- C-N: O=[C]COc1ccccc1 + [N]=CF | 3.713
- C-F: [CH]=NC(=O)COc1ccccc1 + fluorine atom ([F]) | 5.250
- C-H: O=C([CH]Oc1ccccc1)N=CF + hydrogen atom ([H]) | 3.782
- C-H: O=C(COc1[c]cccc1)N=CF + hydrogen atom ([H]) | 4.949
- C-H: O=C(COc1c[c]ccc1)N=CF + hydrogen atom ([H]) | 4.894
- C-H: O=C(COc1cc[c]cc1)N=CF + hydrogen atom ([H]) | 4.940
- C-H: O=C(COc1ccccc1)N=[C]F + hydrogen atom ([H]) | 4.596

## O=C(C[SiH3])N=COC(F)(F)F

- C-C: O=[C]N=COC(F)(F)F + [CH2][SiH3] | 3.367
- C-Si: [CH2]C(=O)N=COC(F)(F)F + [SiH3] | 3.583
- C-N: O=[C]C[SiH3] + [N]=COC(F)(F)F | 3.650
- C-O: [CH]=NC(=O)C[SiH3] + [O]C(F)(F)F | 4.495
- C-O: [O]C=NC(=O)C[SiH3] + F[C](F)F | 3.842
- C-F: O=C(C[SiH3])N=CO[C](F)F + fluorine atom ([F]) | 5.495
- C-H: O=C([CH][SiH3])N=COC(F)(F)F + hydrogen atom ([H]) | 4.134
- Si-H: O=C(C[SiH2])N=COC(F)(F)F + hydrogen atom ([H]) | 4.036
- C-H: O=C(C[SiH3])N=[C]OC(F)(F)F + hydrogen atom ([H]) | 4.509

## O=C(O)C=NC(=O)CCO

- C-C: O=[C]O + [CH]=NC(=O)CCO | 3.841
- C-N: [N]=CC(=O)O + O=[C]CCO | 3.369
- C-C: O=[C]N=CC(=O)O + [CH2]CO | 2.751
- C-C: [CH2]C(=O)N=CC(=O)O + [CH2]O | 3.607
- C-O: [CH2]CC(=O)N=CC(=O)O + hydroxyl radical ([OH]) | 4.148
- O-H: [O]C(=O)C=NC(=O)CCO + hydrogen atom ([H]) | 4.877
- C-H: O=C(O)[C]=NC(=O)CCO + hydrogen atom ([H]) | 4.385
- C-H: O=C(O)C=NC(=O)[CH]CO + hydrogen atom ([H]) | 4.087
- C-H: O=C(O)C=NC(=O)C[CH]O + hydrogen atom ([H]) | 4.129
- O-H: [O]CCC(=O)N=CC(=O)O + hydrogen atom ([H]) | 4.678